**Electron affinities of radicals, calculated (gas phase, 298.15 K, from a machine-learned potential, ±0.02 eV)**

radical: anion, electron affinity (eV)
CC(C)[C]1CCC(c2ccc(N)cc2)C1=O: CC(C)[C-]1CCC(c2ccc(N)cc2)C1=O, 1.764
CC(C)C1CCC(c2ccc([NH])cc2)C1=O: CC(C)C1CCC(c2ccc([NH-])cc2)C1=O, 1.820
CC(C)C1CC[C](c2ccc(N)cc2)C1=O: CC(C)C1CC[C-](c2ccc(N)cc2)C1=O, 1.822
C=CCC(O)[CH]C#N: C=CCC(O)[CH-]C#N, 1.966
CCCSC(=O)[CH]F: CCCSC(=O)[CH-]F, 2.007
CC#CC=CC=C[O]: CC#CC=CC=C[O-], 2.046
CC#C[CH]C(=O)N=[N+]=[N-]: CC#C[CH-]C(=O)N=[N+]=[N-], 2.335
C#C[CH]C(=O)c1cccc(Br)c1: C#C[CH-]C(=O)c1cccc(Br)c1, 2.523
C=CCC([O])CC#N: C=CCC([O-])CC#N, 2.758
CN(C)c1cccc2c1[N]C(C#N)=C2: CN(C)c1cccc2cc(C#N)[n-]c12, 2.878
[C]#CCC(=O)c1cccc(Br)c1: [C-]#CCC(=O)c1cccc(Br)c1, 3.461
O=C(O)[N]c1nnno1: O=C(O)[N-]c1nnno1, 4.424
[O]C(=O)Nc1nnno1: O=C([O-])Nc1nnno1, 4.615